**Effects of one substituent (calculated, gas phase, 298.15 K, ±2 kJ/mol)**

**Addition of water to the C≡N bond with O**

substituent	molecule	product	reaction enthalpy (kJ/mol)
methylsulfonyl	CS(=O)(=O)CC(O)(C#N)C(F)(F)F	CS(=O)(=O)CC(O)(C(N)=O)C(F)(F)F	-114
mercapto	N#CC(O)(CS)C(F)(F)F	NC(=O)C(O)(CS)C(F)(F)F	-112
H	CC(O)(C#N)C(F)(F)F	CC(O)(C(N)=O)C(F)(F)F	-105
fluoromethyl	N#CC(O)(CCF)C(F)(F)F	NC(=O)C(O)(CCF)C(F)(F)F	-105
4-aminophenyl	N#CC(O)(Cc1ccc(N)cc1)C(F)(F)F	NC(=O)C(O)(Cc1ccc(N)cc1)C(F)(F)F	-103
cyclobutyl	N#CC(O)(CC1CCC1)C(F)(F)F	NC(=O)C(O)(CC1CCC1)C(F)(F)F	-100

**Bond dissociation enthalpy**

substituent	molecule	product	bond dissociation enthalpy (kJ/mol)
bromo	BrCCC(Br)Br	[CH2]CBr + Br[CH]Br	363
H	CCC(Br)Br	[CH2]C + Br[CH]Br	371
carboxymethyl	O=C(O)CCCC(Br)Br	[CH2]CCC(=O)O + Br[CH]Br	373
fluoro	FCCC(Br)Br	[CH2]CF + Br[CH]Br	374
trifluoromethoxy	FC(F)(F)OCCC(Br)Br	[CH2]COC(F)(F)F + Br[CH]Br	375
allyl	C=CCCCC(Br)Br	[CH2]CCC=C + Br[CH]Br	375
ethynyl	C#CCCC(Br)Br	C#CC[CH2] + Br[CH]Br	377
4-aminophenyl	Nc1ccc(CCC(Br)Br)cc1	[CH2]Cc1ccc(N)cc1 + Br[CH]Br	380

substituent	molecule	product	bond dissociation enthalpy (kJ/mol)
H	CO[SiH2]CF	C[O] + FC[SiH2]	480
amino	NCO[SiH2]CF	NC[O] + FC[SiH2]	481
isopropenyl	C=C(C)CO[SiH2]CF	C=C(C)C[O] + FC[SiH2]	482
cyano	N#CCO[SiH2]CF	N#CC[O] + FC[SiH2]	486
4-methoxyphenyl	COc1ccc(CO[SiH2]CF)cc1	COc1ccc(C[O])cc1 + FC[SiH2]	486
carboxymethyl	O=C(O)CCO[SiH2]CF	[O]CCC(=O)O + FC[SiH2]	487
methylsulfonyl	CS(=O)(=O)CO[SiH2]CF	CS(=O)(=O)C[O] + FC[SiH2]	497